Geometry and vibrations (calculated, isolated molecules, Å, at the energy minimum)

C(=CCC1CCC1)=CC1CCC1, C12H18

30
C(=CCC1CCC1)=CC1CCC1 C12H18
C 0.1511 2.5433 -0.9215
H 2.5543 1.9115 1.1984
H 0.7288 -2.4522 -1.6872
H 1.2796 0.0224 -2.7185
H 1.1672 2.7858 3.0996
H 1.0354 3.7700 0.5762
H -0.6775 -1.0998 0.6582
H -2.2046 -2.7727 -0.9036
H -1.1773 -4.0486 -1.5864
C 0.3839 0.2385 -2.1442
C 0.2789 1.3983 -1.5461
H 1.2768 0.7395 0.8162
C 0.6934 2.0090 2.5015
H 1.0054 -1.6614 0.6543
H -1.1632 1.8115 1.3595
H -0.9802 3.4622 1.9944
H -0.3247 3.3686 -1.4419
C -0.4466 2.5850 1.6349
C 1.4805 1.7380 1.2009
C -0.5731 -3.2824 0.4647
H -1.2472 -3.4502 1.3012
H 0.4629 1.1596 3.1401
H 0.2181 -4.0299 0.4913
C -1.1891 -3.1686 -0.9468
C 0.5894 2.7773 0.4923
C -0.6585 -0.8443 -2.0563
C -0.1810 -2.0358 -1.2477
H -1.5618 -0.4386 -1.5963
H -0.9259 -1.1738 -3.0644
C 0.0049 -1.8622 0.2774

Frequencies (harmonic, cm-1): 12, 46, 61, 76, 116, 149, 170, 198, 250, 352, 370, 374, 418, 558, 574, 623, 673, 736, 758, 776, 790, 802, 867, 895, 907, 910, 938, 940, 944, 960, 967, 986, 992, 1041, 1063, 1077, 1126, 1129, 1145, 1167, 1201, 1203, 1219, 1246, 1255, 1255, 1260, 1260, 1266, 1273, 1275, 1282, 1289, 1313, 1332, 1372, 1388, 1459, 1480, 1483, 1486, 1490, 1491, 1515, 1518, 2017, 3022, 3039, 3046, 3052, 3054, 3060, 3066, 3068, 3071, 3076, 3111, 3114, 3114, 3124, 3130, 3133, 3134, 3136
Zero-point energy: 7.322 eV
Entropy at 298.15 K (vibrations below 60 cm^-1 counted as 60): 466.7 J/(mol K)
Rotational constants (GHz): 1.435, 0.511, 0.414

C(=CCC1CCC1)=Cc1ccccc1, C14H16

30
C(=CCC1CCC1)=Cc1ccccc1 C14H16
H 1.3667 -2.9603 -1.7166
H 3.9385 0.9758 -1.6619
C -1.1173 0.9006 1.5676
C 2.2072 -1.0253 -1.3212
H -2.9524 3.4874 2.7669
H 2.1339 0.7769 0.0603
C 0.5192 -2.2079 0.0939
H 3.0320 -1.4074 -0.7146
H -4.2303 -0.4289 1.5955
C 1.0456 -2.0010 -1.3015
C -3.7363 1.5651 2.2179
H -0.6204 2.8870 2.1867
H 1.9374 -0.5321 -3.4271
C 2.7400 -0.5395 -2.6883
C 2.9332 0.8593 -2.0636
H 2.6918 1.7268 -2.6729
H 0.2434 -1.6205 -1.9361
C -0.6631 -1.8170 0.4911
H -4.7572 1.8179 2.4680
C -3.4393 0.2982 1.7264
H -2.6924 -2.0720 0.7888
H 0.9110 0.7263 -1.2244
H 3.6080 -1.0417 -3.1100
C 1.9334 0.4520 -0.9587
C -2.1291 -0.0494 1.3945
C -2.7248 2.5023 2.3855
H 1.1820 -2.6809 0.8132
H -0.0985 0.6392 1.3137
C -1.4133 2.1633 2.0583
C -1.8488 -1.3945 0.8684

Frequencies (harmonic, cm-1): 24, 42, 46, 77, 109, 153, 178, 219, 295, 318, 353, 408, 411, 447, 509, 562, 622, 627, 637, 703, 732, 770, 787, 805, 827, 857, 879, 901, 910, 931, 939, 964, 983, 988, 989, 1004, 1017, 1048, 1062, 1097, 1118, 1130, 1151, 1171, 1197, 1200, 1219, 1222, 1256, 1260, 1265, 1275, 1284, 1302, 1322, 1341, 1359, 1390, 1446, 1481, 1486, 1491, 1496, 1517, 1534, 1630, 1650, 2010, 3025, 3039, 3048, 3055, 3067, 3080, 3110, 3114, 3127, 3131, 3144, 3173, 3178, 3188, 3196, 3207
Zero-point energy: 7.025 eV
Entropy at 298.15 K (vibrations below 60 cm^-1 counted as 60): 477.6 J/(mol K)
Rotational constants (GHz): 1.324, 0.326, 0.274

C(=CCOc1ccccc1)=CCc1ccccc1, C17H16O

34
C(=CCOc1ccccc1)=CCc1ccccc1 C17H16O
C 0.3301 -1.1263 -0.8757
C 0.7449 2.7162 1.2590
H -0.6007 -0.6046 -0.7218
H 1.4382 0.6956 -1.0133
H -2.8822 0.6370 1.9953
H -2.1621 -1.9036 -1.0543
H 0.5673 4.6690 -1.5055
H 1.9507 4.3262 0.5232
H -2.0031 1.4753 -0.2710
H -2.6678 -3.5470 -0.6494
C -0.6535 0.7905 2.0431
C 1.4997 -0.3847 -1.0409
H -0.6292 1.2108 3.0513
C 1.6152 -3.1570 -1.0911
O -0.6895 -3.3466 -0.7810
H 1.6373 -4.2372 -1.1087
H 0.1520 0.0557 1.9860
C -1.9645 0.0820 1.8334
C 1.0827 3.7062 0.3470
H -1.9604 -3.2233 1.7415
C -1.1392 2.1007 -0.0893
C -0.3673 1.8966 1.0506
H 1.3544 2.5670 2.1415
C 2.7207 -1.0153 -1.2284
H 3.6229 -0.4344 -1.3527
H 3.7136 -2.9145 -1.4011
C 0.3894 -2.5170 -0.9031
H -1.4160 3.2389 -1.8868
C -2.0230 -1.1685 1.4537
C -0.8056 3.0961 -1.0061
C 0.3065 3.8992 -0.7933
C 2.7698 -2.4083 -1.2539
C -1.9904 -2.4062 1.0302
C -1.9409 -2.7687 -0.4285

Frequencies (harmonic, cm-1): 21, 32, 35, 51, 82, 104, 147, 192, 211, 229, 272, 299, 351, 376, 411, 422, 464, 486, 520, 544, 559, 568, 596, 622, 628, 705, 709, 741, 754, 766, 796, 825, 837, 862, 868, 902, 906, 931, 976, 981, 990, 998, 1006, 1014, 1018, 1041, 1048, 1055, 1059, 1090, 1102, 1109, 1146, 1169, 1172, 1195, 1200, 1211, 1231, 1248, 1275, 1292, 1319, 1336, 1347, 1358, 1369, 1395, 1461, 1477, 1486, 1489, 1517, 1531, 1532, 1631, 1635, 1649, 1653, 2024, 3032, 3058, 3076, 3118, 3149, 3159, 3168, 3177, 3177, 3186, 3187, 3195, 3202, 3207, 3209, 3229
Zero-point energy: 7.637 eV
Entropy at 298.15 K (vibrations below 60 cm^-1 counted as 60): 526.5 J/(mol K)
Rotational constants (GHz): 0.596, 0.314, 0.237